Calculated reaction thermochemistry (isolated molecules, 298.15 K, ±0.02 eV)

reaction: heat of reaction (eV) | ΔG (eV)
NCSCCO + methane, C = CCSCN + methanol, CO: 0.399 | 0.260
NCSCCO = NCSCC=O + hydrogen, [H][H]: 0.833 | 0.423
NCSCN + chlorine, ClCl = NCSC(N)Cl + hydrogen chloride, Cl: -1.351 | -1.337
NCSCN + hydrogen peroxide, OO = NCS(=O)CN + water, O: -2.257 | -2.222
NCSCS + hydrogen peroxide, OO = NCS(=O)CS + water, O: -2.334 | -2.257
NCSCS + chlorine, ClCl = NC(Cl)SCS + hydrogen chloride, Cl: -1.421 | -1.378
NCSC[N+](=O)[O-] + chlorine, ClCl = NC(Cl)SC[N+](=O)[O-] + hydrogen chloride, Cl: -1.338 | -1.305
NCSC[N+](=O)[O-] + chlorine, ClCl = NCSC(Cl)[N+](=O)[O-] + hydrogen chloride, Cl: -0.953 | -0.938